Computed proton affinities (isolated molecules, 298.15 K, machine-learned potential, ±0.5 kcal/mol):

**CCC(CCC1CC1)OC**

ion formed: atom, proton affinity (kcal/mol)
- CCC(CCC1CC1)[OH+]C: O, 207.6

**CCC(CCCN)CC(C)(C)C**

- CCC(CCC[NH3+])CC(C)(C)C: N, 223.6

**CCC(CCN)CCN(C)C**

- CCC(CCN)CC[NH+](C)C: N, 245.8

**CCC(CCOC(C)=O)SC**

- CCC(CCOC(C)=O)[SH+]C: S, 214.4
- CCC(CCOC(C)=[OH+])SC: O, 204.5

**CCC(CCS(C)(=O)=O)CC(C)(C)C**

- CCC(CCS(C)(=O)=[OH+])CC(C)(C)C: O, 198.2

**CCC(CN)CCO**

- CCC(C[NH3+])CCO: N, 231.4

**CCC(CSC)S(C)(=O)=O**

- CCC(C[SH+]C)S(C)(=O)=O: S, 206.8
- CCC(CSC)S(C)(=O)=[OH+]: O, 206.3

**CCC(O)CCF**

- CCC([OH2+])CCF: O, 197.5

**CCCC(C#N)CCC(C)=O**

- CCCC(C#N)CCC(C)=[OH+]: O, 200.9
- CCCC(C#[NH+])CCC(C)=O: N, 195.0

**CCCC(C=O)CCCO**

- CCCC(C=[OH+])CCCO: O, 211.1